## Electron affinities of radicals, computed (gas phase, 298.15 K, from a machine-learned potential, ±0.5 kcal/mol)

radical: anion; electron affinity (kcal/mol)
C[Si](C)(C)C([O])CN: C[Si](C)(C)C([O-])CN; 41.2
C[Si](C)(C)C(O)C[NH]: C[Si](C)(C)C(O)C[NH-]; 32.5
[NH]CC=CCCCl: [NH-]CC=CCCCl; 25.0
[O]C=CC(=O)Cc1ccncc1: O=C(C=C[O-])Cc1ccncc1; 76.0
O=C([CH]c1ccncc1)C=CO: O=C(C=CO)[CH-]c1ccncc1; 64.6